## Computed reaction enthalpies from bond strengths (isolated molecules, 298.15 K, bond dissociation enthalpies in kcal/mol, machine-learned potential, ±0.5 kcal/mol)

CC(C)(C)CC(C=O)CN + hydrogen peroxide, OO → NCC(C=O)CO + tert-butanol, CC(C)(C)O
Broken: C-C in CC(C)(C)CC(C=O)CN 84.8, O-O in hydrogen peroxide, OO 50.1
Formed: C-O in NCC(C=O)CO 97.5, C-O in tert-butanol, CC(C)(C)O 96.1
ΔH = 134.9 - 193.6 = -58.7 kcal/mol

O=C1NC(=O)C(c2ccc(F)cc2)C1CCO + hydrogen bromide, Br → OCCBr + O=C1CC(c2ccc(F)cc2)C(=O)N1
Broken: C-C in O=C1NC(=O)C(c2ccc(F)cc2)C1CCO 86.6, Br-H in hydrogen bromide, Br 87.2
Formed: C-Br in OCCBr 72.4, C-H in O=C1CC(c2ccc(F)cc2)C(=O)N1 94.8
ΔH = 173.8 - 167.2 = 6.6 kcal/mol

CN(CN)C(=O)CN + methane, C → CCN(C)C(=O)CN + ammonia, N
Broken: C-N in CN(CN)C(=O)CN 80.5, C-H in methane, C 104.7
Formed: C-C in CCN(C)C(=O)CN 81.7, N-H in ammonia, N 107.2
ΔH = 185.2 - 188.9 = -3.7 kcal/mol

COC(=O)c1cocc1CN + hydrogen, [H][H] → COC(=O)c1ccoc1 + methylamine, CN
Broken: C-C in COC(=O)c1cocc1CN 105.5, H-H in hydrogen, [H][H] 104.1
Formed: C-H in COC(=O)c1ccoc1 121.4, C-H in methylamine, CN 92.7
ΔH = 209.6 - 214.1 = -4.5 kcal/mol